Bonds broken and formed (calculated, gas phase, 298.15 K, bond dissociation enthalpies in kJ/mol, ±2 kJ/mol)

Cc1coc(S(C)(=O)=O)n1 + Br -> CS(=O)(=O)c1nc(Br)co1 + C: ΔH 42.5 kJ/mol
  broken: C-C in Cc1coc(S(C)(=O)=O)n1 472.2, Br-H in Br 364.7
  formed: C-Br in CS(=O)(=O)c1nc(Br)co1 356.4, C-H in C 438.0

Cc1coc([N+](=O)[O-])n1 + C -> C[N+](=O)[O-] + Cc1cocn1: ΔH -24.0 kJ/mol
  broken: N-C in Cc1coc([N+](=O)[O-])n1 287.4, C-H in C 438.0
  formed: N-C in C[N+](=O)[O-] 253.2, C-H in Cc1cocn1 496.2